**Calculated bonds broken and formed (isolated molecules, 298.15 K, bond dissociation enthalpies in kJ/mol, machine-learned potential, ±2 kJ/mol)**

COC=C(O)Cc1cccs1 + ammonia (N) -> methylamine (CN) + OC=C(O)Cc1cccs1: ΔH 1 kJ/mol
  broken: C-O in COC=C(O)Cc1cccs1 208, N-H in ammonia (N) 449
  formed: C-N in methylamine (CN) 352, O-H in OC=C(O)Cc1cccs1 304